Calculated conformers (gas phase, atoms numbered as in the SMILES, hydrogens last, from a machine-learned potential, ±0.4 kJ/mol)

F/C=C\[C@@H]1C[C@@H]1C(F)(F)F

| conformer | shape | ΔE (kJ/mol) |
| --- | --- | --- |
| 1 | C2-C3-C4-C5 -148°; C5-C6-C7-F8 95° | 0.0 |
| 2 | C2-C3-C4-C5 -47°; C5-C6-C7-F8 -146° | 6.5 |

F/C=C\[C@@H]1C[C@H]1C(F)(F)F

| conformer | shape | ΔE (kJ/mol) |
| --- | --- | --- |
| 1 | C2-C3-C4-C5 36°; C5-C6-C7-F8 34° | 0.0 |
| 2 | C2-C3-C4-C5 -37°; C5-C6-C7-F8 -88° | 0.4 |
| 3 | C2-C3-C4-C5 106°; C5-C6-C7-F8 156° | 1.0 |

F/C=C/[C@@H]1C[C@H]1CF

| conformer | shape | ΔE (kJ/mol) |
| --- | --- | --- |
| 1 | C2-C3-C4-C5 -27°; C5-C6-C7-F8 149° | 0.0 |
| 2 | C2-C3-C4-C5 104°; C5-C6-C7-F8 151° | 0.6 |
| 3 | C2-C3-C4-C5 97°; C5-C6-C7-F8 -80° | 2.1 |
| 4 | C2-C3-C4-C5 -26°; C5-C6-C7-F8 33° | 3.2 |

F/C=C\[C@@H]1C[C@@H]1CF

| conformer | shape | ΔE (kJ/mol) |
| --- | --- | --- |
| 1 | C2-C3-C4-C5 -143°; C5-C6-C7-F8 -148° | 0.0 |
| 2 | C2-C3-C4-C5 -39°; C5-C6-C7-F8 -149° | 1.0 |
| 3 | C2-C3-C4-C5 -151°; C5-C6-C7-F8 -18° | 1.1 |
| 4 | C2-C3-C4-C5 -35°; C5-C6-C7-F8 81° | 5.7 |